Calculated enthalpies of isomers (gas phase, 298.15 K)

C13H19OP (±0.7 kcal/mol)

| isomer | relative enthalpy (kcal/mol) |
| --- | --- |
| C=C[C@@H](C[C@H](C=C)P(C)C)c1ccco1 | 67.6 |
| COc1ccc([C@@H]2CC[C@H]2P(C)C)cc1 | 50.5 |
| CP(C)[C@@H](CC=O)CCc1ccccc1 | 31.1 |
| CP(C)[C@@H]1CC[C@@H](Oc2ccccc2)C1 | 30.4 |
| CP(C)(=O)C/C=C/CCc1ccccc1 | 0.0 |

C11H11FO (±0.2 kcal/mol)

| isomer | relative enthalpy (kcal/mol) |
| --- | --- |
| C=COC/C=C\c1ccc(F)cc1 | 1.4 |
| C=COC/C=C/c1ccc(F)cc1 | 0.0 |

C7H10BrF (±0.4 kcal/mol)

| isomer | relative enthalpy (kcal/mol) |
| --- | --- |
| C=C[C@@H](F)C[C@H](Br)C=C | 19.8 |
| FC[C@@H]1C=CCC[C@H]1Br | 0.0 |